**Proton affinities of O=C(O)c1cocc1O (computed, isolated molecules, 298.15 K, from a machine-learned potential, ±2 kJ/mol)**

ion formed: atom, proton affinity (kJ/mol)
OC(=[OH+])c1cocc1O: O, 829.7
O=C([OH2+])c1cocc1O: O, 740.4